Conformers (computed, isolated molecules, atoms numbered as in the SMILES, hydrogens last, from a machine-learned potential, ±0.1 kcal/mol)

C[S@@](=O)C[C@H](Br)C=O:

conformer: shape | ΔE (kcal/mol)
1: C1-S2-C4-C5 -166°; S2-C4-C5-Br6 -69°; C4-C5-C7-O8 -3° | 0.00
2: C1-S2-C4-C5 -69°; S2-C4-C5-Br6 -145°; C4-C5-C7-O8 1° | 0.46
3: C1-S2-C4-C5 -112°; S2-C4-C5-Br6 -168°; C4-C5-C7-O8 17° | 0.63
4: C1-S2-C4-C5 -168°; S2-C4-C5-Br6 -66°; C4-C5-C7-O8 -112° | 1.86
5: C1-S2-C4-C5 59°; S2-C4-C5-Br6 170°; C4-C5-C7-O8 -117° | 2.98

C[S@@](=O)C[C@H](Br)CN:

1: C1-S2-C4-C5 -168°; S2-C4-C5-Br6 -69°; C4-C5-C7-N8 55°; C5-C7-N8-H17 70° | 0.00
2: C1-S2-C4-C5 176°; S2-C4-C5-Br6 -177°; C4-C5-C7-N8 46°; C5-C7-N8-H17 -92°; hydrogen bond N8-H···O3 2.24 Å | 0.11
3: C1-S2-C4-C5 -97°; S2-C4-C5-Br6 -170°; C4-C5-C7-N8 53°; C5-C7-N8-H17 -177° | 0.64
4: C1-S2-C4-C5 -169°; S2-C4-C5-Br6 -69°; C4-C5-C7-N8 59°; C5-C7-N8-H17 57° | 0.96
5: C1-S2-C4-C5 179°; S2-C4-C5-Br6 -163°; C4-C5-C7-N8 -178°; C5-C7-N8-H17 63° | 1.26

C[S@@](=O)C[C@@H](Br)Oc1ccccc1:

1: C1-S2-C4-C5 -162°; S2-C4-C5-Br6 176°; C4-C5-O7-C8 156°; C5-O7-C8-C9 -64° | 0.00
2: C1-S2-C4-C5 -171°; S2-C4-C5-Br6 172°; C4-C5-O7-C8 164°; C5-O7-C8-C9 -175° | 0.39
3: C1-S2-C4-C5 93°; S2-C4-C5-Br6 172°; C4-C5-O7-C8 164°; C5-O7-C8-C9 4° | 1.77
4: C1-S2-C4-C5 95°; S2-C4-C5-Br6 174°; C4-C5-O7-C8 162°; C5-O7-C8-C9 109° | 2.21

C[S@@](=O)C[C@H](Br)Oc1ccccc1:

1: C1-S2-C4-C5 -83°; S2-C4-C5-Br6 -166°; C4-C5-O7-C8 -157°; C5-O7-C8-C9 63° | 0.00
2: C1-S2-C4-C5 -167°; S2-C4-C5-Br6 -67°; C4-C5-O7-C8 -163°; C5-O7-C8-C9 -3° | 1.38
3: C1-S2-C4-C5 -166°; S2-C4-C5-Br6 -149°; C4-C5-O7-C8 -154°; C5-O7-C8-C9 81° | 3.64
4: C1-S2-C4-C5 -69°; S2-C4-C5-Br6 -152°; C4-C5-O7-C8 52°; C5-O7-C8-C9 22° | 3.85

C[S@@](=O)C[C@@H](Br)[S@@](C)=O:

1: C1-S2-C4-C5 -167°; S2-C4-C5-Br6 170°; C4-C5-S7-C8 -176° | 0.00
2: C1-S2-C4-C5 -76°; S2-C4-C5-Br6 96°; C4-C5-S7-C8 179° | 0.92
3: C1-S2-C4-C5 81°; S2-C4-C5-Br6 79°; C4-C5-S7-C8 -56° | 1.29
4: C1-S2-C4-C5 177°; S2-C4-C5-Br6 84°; C4-C5-S7-C8 -60° | 1.42

C[S@](=O)C[C@H](Br)[S@@](C)=O:

1: C1-S2-C4-C5 82°; S2-C4-C5-Br6 -91°; C4-C5-S7-C8 -158° | 0.00
2: C1-S2-C4-C5 69°; S2-C4-C5-Br6 -112°; C4-C5-S7-C8 -80° | 0.04
3: C1-S2-C4-C5 165°; S2-C4-C5-Br6 -155°; C4-C5-S7-C8 -162° | 0.98
4: C1-S2-C4-C5 -175°; S2-C4-C5-Br6 -78°; C4-C5-S7-C8 -165° | 1.18